Calculated geometry and vibrations (isolated molecules, Å, at the energy minimum)

O/N=C/[C@@H]1CCC[C@H](O)[C@@H]1C(F)F, C8H13F2NO2

26
O/N=C/[C@@H]1CCC[C@H](O)[C@@H]1C(F)F C8H13F2NO2
F 0.6997 -2.7138 1.8694
O 1.8666 0.2897 0.9308
C -0.2839 -0.9092 0.7408
H -1.6808 -1.2098 -0.8335
H -0.5120 -0.4960 -2.7852
C -1.6090 0.8935 -0.4249
F -0.3094 -3.1376 -0.0237
C 0.5657 0.1442 1.4707
C -0.6627 1.9303 0.1664
C -0.1720 1.4778 1.5351
C -0.9143 -0.4698 -0.5959
O 1.7928 -0.1664 -3.0218
H -2.0040 1.2257 -1.3866
H -1.1325 -1.1200 1.3996
H -2.4642 0.7597 0.2427
H 2.7286 -0.0595 -2.8353
H 0.1900 2.0799 -0.5006
H 0.7201 -0.2193 2.4870
H 0.5035 2.2120 1.9725
C -0.0352 -0.4198 -1.8099
H 1.4144 -2.1495 0.1046
H -1.1706 2.8913 0.2464
H -1.0287 1.3741 2.2083
C 0.4640 -2.2172 0.6259
N 1.2212 -0.2356 -1.7479
H 1.8127 0.2451 -0.0347

Vibrational wavenumbers, cm⁻¹: 63, 78, 106, 129, 144, 181, 192, 264, 282, 307, 342, 361, 378, 433, 467, 505, 534, 561, 589, 603, 656, 758, 823, 864, 873, 906, 948, 969, 990, 1014, 1031, 1062, 1087, 1109, 1118, 1121, 1155, 1170, 1183, 1250, 1273, 1289, 1300, 1307, 1325, 1360, 1370, 1373, 1391, 1396, 1398, 1418, 1446, 1451, 1476, 1489, 1498, 1504, 1713, 3023, 3029, 3032, 3040, 3059, 3072, 3078, 3091, 3098, 3118, 3144, 3649, 3835
Zero-point energy: 566 kJ/mol
Entropy at 298.15 K (vibrations below 60 cm^-1 counted as 60): 458.2 J/(mol K)
Rotational constants (GHz): 0.856, 0.732, 0.565

CN(c1cccc(C(=O)O)c1)c1nc(F)ns1, C10H8FN3O2S

25
CN(c1cccc(C(=O)O)c1)c1nc(F)ns1 C10H8FN3O2S
O 2.9759 -2.8744 2.1354
H 0.0343 -3.2024 -1.6260
H 3.5738 -2.8517 2.8928
H 1.7096 -3.5083 0.1805
S -0.3432 1.2508 -2.7566
H -2.4402 2.1734 0.9127
C -1.5284 1.6212 1.1138
C 0.1976 -2.4213 -0.8980
H 0.7573 0.3592 1.7221
H -1.3047 -1.1360 -1.7346
C 2.2842 -1.7198 2.1743
H -0.7757 2.3191 1.4829
O 2.4521 -0.8899 3.0310
C 1.1318 -2.5996 0.1149
C -1.4403 3.3455 -2.5830
N -1.6531 2.8927 -1.3268
N -0.7961 2.6757 -3.4836
N -1.0954 0.9650 -0.1157
F -1.9228 4.5319 -2.8797
C -0.3461 -0.2338 -0.0377
C -1.0954 1.7035 -1.2519
C -0.5507 -1.2532 -0.9692
H -1.7151 0.8543 1.8594
C 0.5805 -0.4093 0.9835
C 1.3102 -1.5924 1.0597

Vibrational wavenumbers, cm⁻¹: 24, 40, 50, 86, 113, 151, 153, 176, 216, 248, 265, 295, 322, 364, 403, 431, 469, 486, 526, 554, 595, 618, 622, 639, 650, 704, 724, 733, 774, 797, 829, 851, 918, 933, 947, 1005, 1016, 1064, 1075, 1113, 1124, 1152, 1166, 1187, 1215, 1289, 1333, 1345, 1356, 1392, 1413, 1452, 1485, 1493, 1516, 1528, 1569, 1585, 1637, 1657, 1801, 3043, 3131, 3172, 3195, 3208, 3212, 3228, 3777
Zero-point energy: 464 kJ/mol
Entropy at 298.15 K (vibrations below 60 cm^-1 counted as 60): 511.9 J/(mol K)
Rotational constants (GHz): 1.077, 0.204, 0.187